Acidities of CC#CCC(N)N (calculated, isolated molecules, 298.15 K, machine-learned potential, ±0.4 kcal/mol)

ion formed: atom; deprotonation enthalpy (kcal/mol)
- CC#CCC([NH-])N: N; 388.5